# Computed conformers of C#CC[C@H](C#N)Cc1ccc(F)cc1 (gas phase, atoms numbered as in the SMILES, hydrogens last, ±0.1 kcal/mol)

conformer: shape | relative energy (kcal/mol)
1: C2-C3-C4-C5 -175°; C3-C4-C7-C8 57°; C4-C7-C8-C9 -98° | 0.00
2: C2-C3-C4-C5 65°; C3-C4-C7-C8 -60°; C4-C7-C8-C9 -78° | 0.66
3: C2-C3-C4-C5 -174°; C3-C4-C7-C8 -172°; C4-C7-C8-C9 -88° | 0.72
4: C2-C3-C4-C5 65°; C3-C4-C7-C8 -174°; C4-C7-C8-C9 -90° | 1.48
5: C2-C3-C4-C5 -63°; C3-C4-C7-C8 57°; C4-C7-C8-C9 -99° | 1.62